**Conformers, calculated (gas phase, atoms numbered as in the SMILES, hydrogens last, machine-learned potential, ±0.1 kcal/mol)**

O=C1[C@@H]([C@@H]2CO2)CC[C@H]1c1ccc([N+](=O)[O-])cc1

{"conformer": "1", "shape": "C2-C3-C4-C5 154°; C8-C9-C10-C11 63°; C12-C13-N14-O15 -179°", "energy_above_the_lowest_kcal_per_mol": 0.00}
{"conformer": "2", "shape": "C2-C3-C4-C5 147°; C8-C9-C10-C11 -93°; C12-C13-N14-O15 -178°", "energy_above_the_lowest_kcal_per_mol": 0.28}
{"conformer": "3", "shape": "C2-C3-C4-C5 159°; C8-C9-C10-C11 2°; C12-C13-N14-O15 179°", "energy_above_the_lowest_kcal_per_mol": 0.52}
{"conformer": "4", "shape": "C2-C3-C4-C5 -93°; C8-C9-C10-C11 -171°; C12-C13-N14-O15 1°", "energy_above_the_lowest_kcal_per_mol": 1.18}
{"conformer": "5", "shape": "C2-C3-C4-C5 -93°; C8-C9-C10-C11 180°; C12-C13-N14-O15 178°", "energy_above_the_lowest_kcal_per_mol": 1.41}

C(=N/c1ncc2ccncc2n1)/c1ccccc1

{"conformer": "1", "shape": "C1-N2-C3-N4 -113°; N2-C1-C13-C14 -152°", "energy_above_the_lowest_kcal_per_mol": 0.00}
{"conformer": "2", "shape": "C1-N2-C3-N4 -114°; N2-C1-C13-C14 30°", "energy_above_the_lowest_kcal_per_mol": 0.01}
{"conformer": "3", "shape": "C1-N2-C3-N4 76°; N2-C1-C13-C14 25°", "energy_above_the_lowest_kcal_per_mol": 0.11}
{"conformer": "4", "shape": "C1-N2-C3-N4 -71°; N2-C1-C13-C14 -28°", "energy_above_the_lowest_kcal_per_mol": 0.12}

C(=N\c1ncc2ccncc2n1)/c1ccccc1

{"conformer": "1", "shape": "C1-N2-C3-N4 -145°; N2-C1-C13-C14 -2°", "energy_above_the_lowest_kcal_per_mol": 0.00}
{"conformer": "2", "shape": "C1-N2-C3-N4 -29°; N2-C1-C13-C14 179°", "energy_above_the_lowest_kcal_per_mol": 0.35}

OB(O)[C@H]1CCCN1C#Cc1ccnc(C#COC(F)(F)F)c1

{"conformer": "1", "shape": "H24-O1-B2-O3 178°; O1-B2-O3-H25 -179°; O1-B2-C4-C5 -96°; C17-O18-C19-F20 -61°", "energy_above_the_lowest_kcal_per_mol": 0.00}
{"conformer": "2", "shape": "H24-O1-B2-O3 -179°; O1-B2-O3-H25 179°; O1-B2-C4-C5 71°; C17-O18-C19-F20 180°; hydrogen bond O3-H···N8 2.27 Å", "energy_above_the_lowest_kcal_per_mol": 0.33}
{"conformer": "3", "shape": "H24-O1-B2-O3 -4°; O1-B2-O3-H25 2°; O1-B2-C4-C5 161°; C17-O18-C19-F20 179°", "energy_above_the_lowest_kcal_per_mol": 3.32}
{"conformer": "4", "shape": "H24-O1-B2-O3 2°; O1-B2-O3-H25 -4°; O1-B2-C4-C5 -19°; C17-O18-C19-F20 -62°", "energy_above_the_lowest_kcal_per_mol": 3.39}